# Bond dissociation enthalpies, calculated (isolated molecules, 298.15 K, some bonds left out, machine-learned potential, ±0.6 kcal/mol)

## CC(=O)N=Cc1ccc([N+](=O)[O-])cc1

| bond | radicals formed | bond dissociation enthalpy (kcal/mol) |
| --- | --- | --- |
| C-H | CC(=O)N=Cc1c[c]c([N+](=O)[O-])cc1 + [H] | 115.6 |
| C-H | CC(=O)N=Cc1[c]cc([N+](=O)[O-])cc1 + [H] | 114.1 |
| C-C | [CH]=NC(C)=O + O=[N+]([O-])c1cc[c]cc1 | 107.4 |
| C-H | CC(=O)N=[C]c1ccc([N+](=O)[O-])cc1 + [H] | 99.8 |
| C-H | [CH2]C(=O)N=Cc1ccc([N+](=O)[O-])cc1 + [H] | 96.7 |
| C-N | C[C]=O + [N]=Cc1ccc([N+](=O)[O-])cc1 | 78.4 |
| C-N | CC(=O)N=Cc1cc[c]cc1 + O=[N+][O-] | 72.5 |
| C-C | [CH3] + O=[C]N=Cc1ccc([N+](=O)[O-])cc1 | 65.6 |

## CCCC(C)C

| bond | radicals formed | bond dissociation enthalpy (kcal/mol) |
| --- | --- | --- |
| C-H | [CH2]C(C)CCC + [H] | 101.6 |
| C-H | [CH2]CCC(C)C + [H] | 101.3 |
| C-H | CC[CH]C(C)C + [H] | 99.2 |
| C-H | C[CH]CC(C)C + [H] | 98.2 |
| C-H | CCC[C](C)C + [H] | 96.7 |
| C-C | [CH3] + [CH2]CC(C)C | 89.2 |
| C-C | [CH2]C + [CH2]C(C)C | 88.2 |
| C-C | C[CH]CCC + [CH3] | 87.9 |
| C-C | [CH2]CC + C[CH]C | 87.0 |

## O=C(Nc1nnnc2ccccc12)C12CCCCCC1COCN2

| bond | radicals formed | bond dissociation enthalpy (kcal/mol) |
| --- | --- | --- |
| C-H | O=C(Nc1nnnc2[c]cccc12)C12CCCCCC1COCN2 + [H] | 115.8 |
| C-H | O=C(Nc1nnnc2cc[c]cc12)C12CCCCCC1COCN2 + [H] | 113.0 |
| C-H | O=C(Nc1nnnc2c[c]ccc12)C12CCCCCC1COCN2 + [H] | 112.9 |
| C-H | O=C(Nc1nnnc2ccc[c]c12)C12CCCCCC1COCN2 + [H] | 112.9 |
| N-H | O=C([N]c1nnnc2ccccc12)C12CCCCCC1COCN2 + [H] | 105.1 |
| C-H | O=C(Nc1nnnc2ccccc12)C12CCCCCC1CO[CH]N2 + [H] | 97.9 |
| N-H | O=C(Nc1nnnc2ccccc12)C12CCCCCC1COC[N]2 + [H] | 97.6 |
| C-H | O=C(Nc1nnnc2ccccc12)C12CCCCC[C]1COCN2 + [H] | 97.3 |
| C-H | O=C(Nc1nnnc2ccccc12)C12[CH]CCCCC1COCN2 + [H] | 96.5 |
| C-H | O=C(Nc1nnnc2ccccc12)C12C[CH]CCCC1COCN2 + [H] | 96.2 |
| C-H | O=C(Nc1nnnc2ccccc12)C12CC[CH]CCC1COCN2 + [H] | 95.6 |
| C-H | O=C(Nc1nnnc2ccccc12)C12CCC[CH]CC1COCN2 + [H] | 95.5 |
| C-H | O=C(Nc1nnnc2ccccc12)C12CCCC[CH]C1COCN2 + [H] | 95.1 |
| C-H | O=C(Nc1nnnc2ccccc12)C12CCCCCC1[CH]OCN2 + [H] | 94.3 |
| C-N | O=[C]C12CCCCCC1COCN2 + [NH]c1nnnc2ccccc12 | 88.1 |
| C-C | O=[C]Nc1nnnc2ccccc12 + C1CC[C]2NCOCC2CC1 | 81.6 |